Computed positions (Å), relaxed molecules. Atoms in the order of the SMILES, hydrogens last

{"atoms": ["O", "C", "C", "C", "C", "H", "H", "H", "H", "H", "H"],
 "positions": [[-1.01, -0.93, -1.62], [0.21, -0.59, -0.96], [0.05, 0.6, -0.05], [-0.37, 0.42, 1.39], [0.87, 0.72, 1.2], [-1.67, -1.08, -0.94], [0.6, -1.44, -0.38], [0.91, -0.37, -1.76], [-0.26, 1.5, -0.56], [-1.18, 0.21, 2.07], [1.84, 0.96, 1.61]]}

Bonds of each atom but hydrogen, with their lengths:
O1: C2 1.43, H6 0.96
C2: O1 1.43, C3 1.51, H7 1.10, H8 1.09
C3: C2 1.51, C4 1.51, C5 1.50, H9 1.08
C4: C3 1.51, C5 1.29, H10 1.08
C5: C3 1.50, C4 1.29, H11 1.08

Double bond: C4=C5

SMILES: OCC1C=C1

{"atoms": ["C", "O", "C", "C", "O", "O", "N", "C", "O", "H", "H", "H", "H", "H", "H", "H"],
 "positions": [[-0.31, -0.27, -2.89], [0.04, -1.25, -1.93], [-0.21, -0.85, -0.62], [0.84, 0.13, -0.13], [1.75, 0.56, -0.77], [0.72, 0.56, 1.17], [-0.4, 0.01, 1.85], [-0.37, 0.45, 3.05], [0.53, 1.27, 3.58], [0.31, 0.62, -2.78], [-1.37, 0.0, -2.79], [-0.14, -0.71, -3.87], [-1.2, -0.4, -0.51], [-0.18, -1.73, 0.02], [-1.16, 0.13, 3.72], [1.18, 1.48, 2.9]]}

Bonds of each atom but hydrogen, with their lengths:
C1: O2 1.42, H10 1.09, H11 1.10, H12 1.09
O2: C1 1.42, C3 1.39
C3: O2 1.39, C4 1.52, H13 1.09, H14 1.09
C4: C3 1.52, O5 1.19, O6 1.37
O5: C4 1.19
O6: C4 1.37, N7 1.42
N7: O6 1.42, C8 1.28
C8: N7 1.28, O9 1.33, H15 1.08
O9: C8 1.33, H16 0.96

Double bonds: C4=O5, N7=C8

SMILES: COCC(=O)O/N=C\O